Computed positions (Å), relaxed molecules. Atoms in the order of the SMILES, hydrogens last

17
C7H7F3
C 2.051 1.415 0.216
C 1.322 2.247 -0.524
C -0.048 1.952 -1.074
C -0.551 0.623 -0.738
C -0.944 -0.479 -0.449
C -1.400 -1.813 -0.081
C -0.760 -2.300 1.199
F 0.570 -2.358 1.100
F -1.194 -3.533 1.491
F -1.053 -1.517 2.236
H 3.027 1.706 0.571
H 1.689 0.430 0.478
H 1.709 3.228 -0.771
H -0.030 2.061 -2.160
H -0.751 2.704 -0.708
H -1.157 -2.536 -0.857
H -2.479 -1.831 0.072

Bonds of each atom but hydrogen, with their lengths:
C1: C2 1.331, H11 1.079, H12 1.082
C2: C1 1.331, C3 1.505, H13 1.083
C3: C2 1.505, C4 1.460, H14 1.092, H15 1.093
C4: C3 1.460, C5 1.205
C5: C4 1.205, C6 1.457
C6: C5 1.457, C7 1.512, H16 1.088, H17 1.090
C7: C6 1.512, F8 1.335, F9 1.339, F10 1.332
F8: C7 1.335
F9: C7 1.339
F10: C7 1.332

Double bond: C1=C2
Triple bond: C4#C5

SMILES: C=CCC#CCC(F)(F)F

---

28
C13H11F3O
C -3.968 -1.133 -4.909
C -2.825 -1.350 -4.598
C -1.447 -1.592 -4.180
C -1.179 -0.973 -2.821
O 0.172 -1.258 -2.500
C 0.608 -0.828 -1.298
C -0.084 -0.135 -0.382
C 0.476 0.284 0.906
C -0.147 1.320 1.610
C 0.343 1.756 2.832
C 1.473 1.155 3.377
C 2.018 1.654 4.678
F 2.774 0.739 5.293
F 2.787 2.742 4.513
F 1.043 2.002 5.526
C 2.103 0.118 2.696
C 1.603 -0.317 1.480
H -4.974 -0.950 -5.198
H -0.755 -1.171 -4.910
H -1.255 -2.664 -4.130
H -1.337 0.107 -2.853
H -1.841 -1.401 -2.065
H 1.641 -1.109 -1.150
H -1.100 0.174 -0.584
H -1.027 1.789 1.190
H -0.154 2.553 3.364
H 2.970 -0.361 3.128
H 2.082 -1.151 0.986

Bonds of each atom but hydrogen, with their lengths:
C1: C2 1.204, H18 1.063
C2: C1 1.204, C3 1.460
C3: C2 1.460, C4 1.517, H19 1.090, H20 1.090
C4: C3 1.517, O5 1.418, H21 1.092, H22 1.092
O5: C4 1.418, C6 1.349
C6: O5 1.349, C7 1.341, H23 1.081
C7: C6 1.341, C8 1.466, H24 1.081
C8: C7 1.466, C9 1.399, C17 1.400
C9: C8 1.399, C10 1.387, H25 1.082
C10: C9 1.387, C11 1.391, H26 1.079
C11: C10 1.391, C12 1.496, C16 1.391
C12: C11 1.496, F13 1.337, F14 1.343, F15 1.338
F13: C12 1.337
F14: C12 1.343
F15: C12 1.338
C16: C11 1.391, C17 1.385, H27 1.081
C17: C8 1.400, C16 1.385, H28 1.081

Double bond: C6=C7
Triple bond: C1#C2
Aromatic bonds: C8:C9, C8:C17, C9:C10, C10:C11, C11:C16, C16:C17

SMILES: C#CCCO/C=C/c1ccc(C(F)(F)F)cc1